# Conformers (computed, isolated molecules, atoms numbered as in the SMILES, hydrogens last, from a machine-learned potential, ±0.4 kJ/mol)

## C=CCC[C@@H](CN)[S@@](C)=O

{"conformer": "1", "shape": "C1-C2-C3-C4 118°; C2-C3-C4-C5 -60°; C3-C4-C5-C6 168°; C4-C5-C6-N7 54°; C5-C6-N7-H21 -68°; hydrogen bond N7-H···O10 2.17 Å", "relative_energy_kj_per_mol": 0.0}
{"conformer": "2", "shape": "C1-C2-C3-C4 -2°; C2-C3-C4-C5 -178°; C3-C4-C5-C6 -52°; C4-C5-C6-N7 -155°; C5-C6-N7-H21 -66°; hydrogen bond N7-H···O10 2.15 Å", "relative_energy_kj_per_mol": 1.5}
{"conformer": "3", "shape": "C1-C2-C3-C4 118°; C2-C3-C4-C5 180°; C3-C4-C5-C6 82°; C4-C5-C6-N7 -164°; C5-C6-N7-H21 -54°; hydrogen bond N7-H···O10 2.16 Å", "relative_energy_kj_per_mol": 1.5}
{"conformer": "4", "shape": "C1-C2-C3-C4 -124°; C2-C3-C4-C5 60°; C3-C4-C5-C6 64°; C4-C5-C6-N7 49°; C5-C6-N7-H21 -73°", "relative_energy_kj_per_mol": 1.6}
{"conformer": "5", "shape": "C1-C2-C3-C4 120°; C2-C3-C4-C5 -62°; C3-C4-C5-C6 166°; C4-C5-C6-N7 -68°; C5-C6-N7-H21 -74°", "relative_energy_kj_per_mol": 3.2}

## C=CCC[C@@H](CN)[S@](C)=O

{"conformer": "1", "shape": "C1-C2-C3-C4 -116°; C2-C3-C4-C5 179°; C3-C4-C5-C6 52°; C4-C5-C6-N7 46°; C5-C6-N7-H21 60°; hydrogen bond N7-H···O10 2.22 Å", "relative_energy_kj_per_mol": 0.0}
{"conformer": "2", "shape": "C1-C2-C3-C4 117°; C2-C3-C4-C5 -64°; C3-C4-C5-C6 155°; C4-C5-C6-N7 -176°; C5-C6-N7-H21 74°", "relative_energy_kj_per_mol": 4.6}
{"conformer": "3", "shape": "C1-C2-C3-C4 116°; C2-C3-C4-C5 -60°; C3-C4-C5-C6 86°; C4-C5-C6-N7 -138°; C5-C6-N7-H21 -175°", "relative_energy_kj_per_mol": 5.2}
{"conformer": "4", "shape": "C1-C2-C3-C4 116°; C2-C3-C4-C5 178°; C3-C4-C5-C6 -58°; C4-C5-C6-N7 -161°; C5-C6-N7-H21 69°", "relative_energy_kj_per_mol": 5.8}
{"conformer": "5", "shape": "C1-C2-C3-C4 120°; C2-C3-C4-C5 -63°; C3-C4-C5-C6 155°; C4-C5-C6-N7 -71°; C5-C6-N7-H21 -68°", "relative_energy_kj_per_mol": 7.2}